## Tautomers, calculated (gas phase, 298.15 K, ±0.02 eV)

tautomer A	tautomer B	ΔH (A to B) (eV)	ΔG (A to B) (eV)	B at equilibrium (%)
COC(O)=C1CC(N)CCN(C)C1	COC(=O)C1CC(N)CCN(C)C1	-1.037	-1.049	>99
CC=C(O)C=C(O)C(F)(F)F	CCC(=O)C=C(O)C(F)(F)F	-0.629	-0.595	>99
CC=C(O)CC(=O)C(F)(F)F	CCC(=O)C=C(O)C(F)(F)F	-0.618	-0.591	>99
CCC(=O)CC(=O)C(F)(F)F	CCC(=O)C=C(O)C(F)(F)F	-0.233	-0.182	>99
CCC(O)=CC(=O)C(F)(F)F	CCC(=O)C=C(O)C(F)(F)F	-0.027	-0.027	74